Bond strengths (computed, gas phase, 298.15 K, from a machine-learned potential, ±0.6 kcal/mol)

O=C(O)c1cc2c(nn1)CCSC2:

| bond | radicals formed | bond dissociation enthalpy (kcal/mol) |
| --- | --- | --- |
| C-O | O=[C]c1cc2c(nn1)CCSC2 + [OH] | 113.3 |
| C-C | O=[C]O + [c]1cc2c(nn1)CCSC2 | 104.1 |
| O-H | [O]C(=O)c1cc2c(nn1)CCSC2 + [H] | 113.7 |
| C-H | O=C(O)c1[c]c2c(nn1)CCSC2 + [H] | 114.3 |
| C-H | O=C(O)c1cc2c(nn1)[CH]CSC2 + [H] | 87.7 |
| C-H | O=C(O)c1cc2c(nn1)C[CH]SC2 + [H] | 92.0 |
| C-H | O=C(O)c1cc2c(nn1)CCS[CH]2 + [H] | 78.7 |

O=C(O)c1cc[nH]c1:

| bond | radicals formed | bond dissociation enthalpy (kcal/mol) |
| --- | --- | --- |
| C-O | O=[C]c1cc[nH]c1 + [OH] | 108.8 |
| C-C | O=[C]O + [c]1cc[nH]c1 | 115.5 |
| O-H | [O]C(=O)c1cc[nH]c1 + [H] | 109.3 |
| C-H | O=C(O)c1[c]c[nH]c1 + [H] | 120.7 |
| C-H | O=C(O)c1c[c][nH]c1 + [H] | 120.1 |
| N-H | O=C(O)C1=C[N]C=C1 + [H] | 97.6 |
| C-H | O=C(O)c1[c][nH]cc1 + [H] | 120.9 |

O=C(O)c1ccc2c(c1)CCC2:

| bond | radicals formed | bond dissociation enthalpy (kcal/mol) |
| --- | --- | --- |
| C-O | O=[C]c1ccc2c(c1)CCC2 + [OH] | 109.2 |
| C-C | O=[C]O + [c]1ccc2c(c1)CCC2 | 107.5 |
| O-H | [O]C(=O)c1ccc2c(c1)CCC2 + [H] | 109.0 |
| C-H | O=C(O)c1[c]cc2c(c1)CCC2 + [H] | 113.8 |
| C-H | O=C(O)c1c[c]c2c(c1)CCC2 + [H] | 112.8 |
| C-H | O=C(O)c1[c]c2c(cc1)CCC2 + [H] | 113.6 |
| C-H | O=C(O)c1ccc2c(c1)[CH]CC2 + [H] | 87.6 |
| C-H | O=C(O)c1ccc2c(c1)C[CH]C2 + [H] | 97.2 |
| C-H | O=C(O)c1ccc2c(c1)CC[CH]2 + [H] | 86.1 |

O=C(O)c1cccc(C(=O)C2CCc3ccccc32)c1:

| bond | radicals formed | bond dissociation enthalpy (kcal/mol) |
| --- | --- | --- |
| C-O | O=[C]c1cccc(C(=O)C2CCc3ccccc32)c1 + [OH] | 109.9 |
| C-C | O=[C]O + O=C(c1c[c]ccc1)C1CCc2ccccc21 | 107.2 |
| C-C | O=C(O)c1c[c]ccc1 + O=[C]C1CCc2ccccc21 | 98.4 |
| C-C | O=[C]c1cccc(C(=O)O)c1 + [CH]1CCc2ccccc21 | 72.2 |
| O-H | [O]C(=O)c1cccc(C(=O)C2CCc3ccccc32)c1 + [H] | 109.9 |
| C-H | O=C(O)c1[c]ccc(C(=O)C2CCc3ccccc32)c1 + [H] | 114.0 |
| C-H | O=C(O)c1c[c]cc(C(=O)C2CCc3ccccc32)c1 + [H] | 113.1 |
| C-H | O=C(O)c1cc[c]c(C(=O)C2CCc3ccccc32)c1 + [H] | 112.0 |
| C-H | O=C(O)c1cccc(C(=O)[C]2CCc3ccccc32)c1 + [H] | 81.7 |
| C-H | O=C(O)c1cccc(C(=O)C2[CH]Cc3ccccc32)c1 + [H] | 98.6 |
| C-H | O=C(O)c1cccc(C(=O)C2C[CH]c3ccccc32)c1 + [H] | 87.9 |
| C-H | O=C(O)c1cccc(C(=O)C2CCc3[c]cccc32)c1 + [H] | 112.6 |
| C-H | O=C(O)c1cccc(C(=O)C2CCc3c[c]ccc32)c1 + [H] | 112.6 |
| C-H | O=C(O)c1cccc(C(=O)C2CCc3cc[c]cc32)c1 + [H] | 112.8 |
| C-H | O=C(O)c1cccc(C(=O)C2CCc3ccc[c]c32)c1 + [H] | 112.1 |
| C-H | O=C(O)c1[c]c(C(=O)C2CCc3ccccc32)ccc1 + [H] | 112.2 |